## Computed conformers (isolated molecules, atoms numbered as in the SMILES, hydrogens last, ±0.1 kcal/mol)

### C=CN(C/C=N\O)c1oc(CSc2ncccn2)cc1C(N)=O

conformer,shape,ΔE (kcal/mol)
1,C1-C2-N3-C4 1°; C2-N3-C4-C5 -74°; N3-C4-C5-N6 134°; C5-N6-O7-H30 -179°; C2-N3-C8-O9 -23°,0.00
2,C1-C2-N3-C4 8°; C2-N3-C4-C5 70°; N3-C4-C5-N6 -177°; C5-N6-O7-H30 178°; C2-N3-C8-O9 -58°,0.41
3,C1-C2-N3-C4 8°; C2-N3-C4-C5 -171°; N3-C4-C5-N6 178°; C5-N6-O7-H30 179°; C2-N3-C8-O9 -86°,0.54
4,C1-C2-N3-C4 -154°; C2-N3-C4-C5 -69°; N3-C4-C5-N6 168°; C5-N6-O7-H30 -179°; C2-N3-C8-O9 -82°,1.56
5,C1-C2-N3-C4 1°; C2-N3-C4-C5 -76°; N3-C4-C5-N6 -179°; C5-N6-O7-H30 -179°; C2-N3-C8-O9 -148°,1.81

### C=CN(Cc1ccccc1NO)c1cnncn1

conformer,shape,ΔE (kcal/mol)
1,C1-C2-N3-C4 -12°; C2-N3-C4-C5 107°; N3-C4-C5-C6 -64°; C9-C10-N11-O12 17°; C10-N11-O12-H29 -121°; hydrogen bond N11-H···N18 2.10 Å,0.00
2,C1-C2-N3-C4 -8°; C2-N3-C4-C5 89°; N3-C4-C5-C6 4°; C9-C10-N11-O12 16°; C10-N11-O12-H29 -120°,1.04
3,C1-C2-N3-C4 12°; C2-N3-C4-C5 -85°; N3-C4-C5-C6 -5°; C9-C10-N11-O12 -16°; C10-N11-O12-H29 122°,1.29
4,C1-C2-N3-C4 -13°; C2-N3-C4-C5 84°; N3-C4-C5-C6 12°; C9-C10-N11-O12 15°; C10-N11-O12-H29 -121°,1.31
5,C1-C2-N3-C4 13°; C2-N3-C4-C5 -123°; N3-C4-C5-C6 -125°; C9-C10-N11-O12 19°; C10-N11-O12-H29 -121°,1.90

### C=CN(N)C1(P(C)C)CCCC1

conformer,shape,ΔE (kcal/mol)
1,C1-C2-N3-N4 -6°; C2-N3-N4-H16 -47°; C2-N3-C5-P6 74°; N3-C5-P6-C7 38°,0.00
2,C1-C2-N3-N4 12°; C2-N3-N4-H16 -74°; C2-N3-C5-P6 -53°; N3-C5-P6-C7 -58°,0.48
3,C1-C2-N3-N4 18°; C2-N3-N4-H16 -80°; C2-N3-C5-P6 -63°; N3-C5-P6-C7 178°,0.55
4,C1-C2-N3-N4 11°; C2-N3-N4-H16 42°; C2-N3-C5-P6 -77°; N3-C5-P6-C7 -57°,0.87
5,C1-C2-N3-N4 9°; C2-N3-N4-H16 95°; C2-N3-C5-P6 -73°; N3-C5-P6-C7 86°,1.36

### C=CN(N)[C@H]1CCC[C@@H](B(O)O)[C@H]1CC

conformer,shape,ΔE (kcal/mol)
1,C1-C2-N3-N4 9°; C2-N3-N4-H19 -71°; C2-N3-C5-C6 162°; C8-C9-B10-O11 -7°; C9-B10-O11-H29 1°; N3 on C5 equatorial; B10 on C9 equatorial; C14 on C13 axial,0.00
2,C1-C2-N3-N4 -7°; C2-N3-N4-H19 -47°; C2-N3-C5-C6 -39°; C8-C9-B10-O11 169°; C9-B10-O11-H29 -1°; N3 on C5 equatorial; B10 on C9 equatorial; C14 on C13 axial,0.41
3,C1-C2-N3-N4 -9°; C2-N3-N4-H19 -46°; C2-N3-C5-C6 -40°; C8-C9-B10-O11 -177°; C9-B10-O11-H29 178°; N3 on C5 equatorial; B10 on C9 equatorial; C14 on C13 axial,3.14
4,C1-C2-N3-N4 9°; C2-N3-N4-H19 -74°; C2-N3-C5-C6 167°; C8-C9-B10-O11 -166°; C9-B10-O11-H29 0°; N3 on C5 equatorial; B10 on C9 equatorial; C14 on C13 axial,3.27
5,C1-C2-N3-N4 168°; C2-N3-N4-H19 72°; C2-N3-C5-C6 147°; C8-C9-B10-O11 3°; C9-B10-O11-H29 2°; N3 on C5 equatorial; B10 on C9 equatorial; C14 on C13 axial,3.76

### C=CN(N)c1nccnc1CCO

conformer,shape,ΔE (kcal/mol)
1,C1-C2-N3-N4 9°; C2-N3-N4-H17 49°; C2-N3-C5-N6 -16°; N9-C10-C11-C12 20°; C10-C11-C12-O13 -70°; hydrogen bond O13-H···N9 2.08 Å,0.00
2,C1-C2-N3-N4 -140°; C2-N3-N4-H17 97°; C2-N3-C5-N6 -117°; N9-C10-C11-C12 -27°; C10-C11-C12-O13 71°; hydrogen bond O13-H···N9 2.08 Å,0.93
3,C1-C2-N3-N4 15°; C2-N3-N4-H17 105°; C2-N3-C5-N6 -129°; N9-C10-C11-C12 -28°; C10-C11-C12-O13 71°; hydrogen bond O13-H···N9 2.07 Å,0.97
4,C1-C2-N3-N4 9°; C2-N3-N4-H17 -66°; C2-N3-C5-N6 -17°; N9-C10-C11-C12 -69°; C10-C11-C12-O13 68°; hydrogen bond O13-H···N9 2.09 Å,1.23
5,C1-C2-N3-N4 -146°; C2-N3-N4-H17 -153°; C2-N3-C5-N6 -101°; N9-C10-C11-C12 -93°; C10-C11-C12-O13 -58°,2.24

### C=CN(N)c1nnon1

conformer,shape,ΔE (kcal/mol)
1,C1-C2-N3-N4 0°; C2-N3-N4-H13 121°; C2-N3-C5-N6 2°,0.00
2,C1-C2-N3-N4 0°; C2-N3-N4-H13 -124°; C2-N3-C5-N6 -180°,0.94
3,C1-C2-N3-N4 -180°; C2-N3-N4-H13 -123°; C2-N3-C5-N6 180°,1.56
4,C1-C2-N3-N4 180°; C2-N3-N4-H13 -59°; C2-N3-C5-N6 -180°,4.72